# Computed conformers of C=CC[C@@H](C=C)S/C=C\C (gas phase, atoms numbered as in the SMILES, hydrogens last, ±0.1 kcal/mol)

| conformer | shape | ΔE (kcal/mol) |
| --- | --- | --- |
| 1 | C1-C2-C3-C4 -116°; C2-C3-C4-C5 172°; C3-C4-C5-C6 -123°; C3-C4-S7-C8 173°; C4-S7-C8-C9 178° | 0.00 |
| 2 | C1-C2-C3-C4 125°; C2-C3-C4-C5 178°; C3-C4-C5-C6 -122°; C3-C4-S7-C8 178°; C4-S7-C8-C9 154° | 0.07 |
| 3 | C1-C2-C3-C4 126°; C2-C3-C4-C5 177°; C3-C4-C5-C6 -122°; C3-C4-S7-C8 178°; C4-S7-C8-C9 176° | 0.09 |
| 4 | C1-C2-C3-C4 117°; C2-C3-C4-C5 -61°; C3-C4-C5-C6 -123°; C3-C4-S7-C8 170°; C4-S7-C8-C9 -177° | 0.18 |
| 5 | C1-C2-C3-C4 117°; C2-C3-C4-C5 66°; C3-C4-C5-C6 -123°; C3-C4-S7-C8 64°; C4-S7-C8-C9 -151° | 0.37 |